# Bond dissociation enthalpy by substituent, calculated (gas phase, 298.15 K, machine-learned potential, ±2 kJ/mol)

substituent	molecule	product	bond dissociation enthalpy (kJ/mol)
chloro	O=CCOC(=O)OCCl	O=[C]OCC=O + [O]CCl	418.3
propynyl	CC#CCOC(=O)OCC=O	CC#CC[O] + O=[C]OCC=O	433.5
tert-butyl	CC(C)(C)COC(=O)OCC=O	CC(C)(C)C[O] + O=[C]OCC=O	434.0
acetamido	CC(=O)NCOC(=O)OCC=O	CC(=O)NC[O] + O=[C]OCC=O	437.7
benzyl	O=CCOC(=O)OCCc1ccccc1	O=[C]OCC=O + [O]CCc1ccccc1	439.7